Calculated reaction enthalpies from bond strengths (isolated molecules, 298.15 K, bond dissociation enthalpies in kcal/mol, machine-learned potential, ±0.5 kcal/mol)

O=CCCC1CCC1 + methane, C → CCCC=O + cyclobutane, C1CCC1
Broken: C-C in O=CCCC1CCC1 90.2, C-H in methane, C 104.7
Formed: C-C in CCCC=O 89.4, C-H in cyclobutane, C1CCC1 99.8
ΔH = 194.9 - 189.2 = 5.7 kcal/mol

C=CN1CC(N)CC1=O + chloromethane, CCl → methane, C + C=CN1CC(N)(Cl)CC1=O
Broken: H-C in C=CN1CC(N)CC1=O 91.0, C-Cl in chloromethane, CCl 83.6
Formed: H-C in methane, C 104.7, C-Cl in C=CN1CC(N)(Cl)CC1=O 80.2
ΔH = 174.6 - 184.9 = -10.3 kcal/mol